Proton affinities, calculated (isolated molecules, 298.15 K, ±0.5 kcal/mol)

**CC(C)(S)CBr**

ion formed	atom	proton affinity (kcal/mol)
CC(C)([SH2+])CBr	S	191.6

**CSc1nc(O)cs1**

ion formed	atom	proton affinity (kcal/mol)
CSc1[nH+]c(O)cs1	N	218.1
C[SH+]c1nc(O)cs1	S	191.5
CSc1nc([OH2+])cs1	O	175.1

**CN(c1nnno1)[Si](C)(C)CN(C(=O)c1c[nH]nn1)C(N)B(O)O**

ion formed	atom	proton affinity (kcal/mol)
CN(c1nnno1)[Si](C)(C)CN(C(=O)c1c[nH]nn1)C([NH3+])B(O)O	N	233.9
CN(c1nnno1)[Si](C)(C)CN(C(=O)c1c[nH]n[nH+]1)C(N)B(O)O	N	230.7
CN(c1nnno1)[Si](C)(C)CN(C(=[OH+])c1c[nH]nn1)C(N)B(O)O	O	221.7
CN(c1nnno1)[Si](C)(C)CN(C(=O)c1c[nH][nH+]n1)C(N)B(O)O	N	202.9

**CC(=O)OC1CN(Br)CCO1**

ion formed	atom	proton affinity (kcal/mol)
CC(=O)OC1C[NH+](Br)CCO1	N	217.3
CC(=[OH+])OC1CN(Br)CCO1	O	201.9
CC(=O)OC1CN(Br)CC[OH+]1	O	197.1

**C=Cc1[nH]ccc1C(CO)C(N)=O**

ion formed	atom	proton affinity (kcal/mol)
C=Cc1[nH]ccc1C(CO)C(N)=[OH+]	O	224.0

**C=C(C)CN**

ion formed	atom	proton affinity (kcal/mol)
C=C(C)C[NH3+]	N	218.1